# Tautomeric equilibria (computed, isolated molecules, 298.15 K, machine-learned potential, ±1.7 kJ/mol)

{"tautomer_a": "CC(=O)CC1CN1C#N", "tautomer_b": "C=C(O)CC1CN1C#N", "delta_h_a_to_b_kj_per_mol": 45, "delta_g_a_to_b_kj_per_mol": 49, "b_at_equilibrium": "<1"}
{"tautomer_a": "CC(=O)CC1CN1C#N", "tautomer_b": "CC(O)=CC1CN1C#N", "delta_h_a_to_b_kj_per_mol": 40, "delta_g_a_to_b_kj_per_mol": 39, "b_at_equilibrium": "<1"}
{"tautomer_a": "COCNC(=S)NS", "tautomer_b": "COCN=C(S)NS", "delta_h_a_to_b_kj_per_mol": 58, "delta_g_a_to_b_kj_per_mol": 57, "b_at_equilibrium": "<1"}
{"tautomer_a": "COCNC(=S)NS", "tautomer_b": "COCNC(S)=NS", "delta_h_a_to_b_kj_per_mol": 47, "delta_g_a_to_b_kj_per_mol": 45, "b_at_equilibrium": "<1"}
{"tautomer_a": "CC(=O)C1COC(S)C1", "tautomer_b": "CC(O)=C1COC(S)C1", "delta_h_a_to_b_kj_per_mol": 43, "delta_g_a_to_b_kj_per_mol": 42, "b_at_equilibrium": "<1"}
{"tautomer_a": "CC(=O)C1COC(S)C1", "tautomer_b": "C=C(O)C1COC(S)C1", "delta_h_a_to_b_kj_per_mol": 52, "delta_g_a_to_b_kj_per_mol": 54, "b_at_equilibrium": "<1"}
{"tautomer_a": "C=CCC(=O)SC", "tautomer_b": "C=CC=C(O)SC", "delta_h_a_to_b_kj_per_mol": 61, "delta_g_a_to_b_kj_per_mol": 62, "b_at_equilibrium": "<1"}
{"tautomer_a": "CC(S)=C=O", "tautomer_b": "C=C(S)C=O", "delta_h_a_to_b_kj_per_mol": -19, "delta_g_a_to_b_kj_per_mol": -15, "b_at_equilibrium": ">99"}
{"tautomer_a": "CC(S)=C=O", "tautomer_b": "CC(=S)C=O", "delta_h_a_to_b_kj_per_mol": -11, "delta_g_a_to_b_kj_per_mol": -10, "b_at_equilibrium": 99}
{"tautomer_a": "COCOC(=O)C(C)N", "tautomer_b": "C=C(N)C(O)OCOC", "delta_h_a_to_b_kj_per_mol": 84, "delta_g_a_to_b_kj_per_mol": 86, "b_at_equilibrium": "<1"}
{"tautomer_a": "COCOC(=O)C(C)N", "tautomer_b": "COCOC(O)C(C)=N", "delta_h_a_to_b_kj_per_mol": 64, "delta_g_a_to_b_kj_per_mol": 65, "b_at_equilibrium": "<1"}
{"tautomer_a": "COCOC(=O)C(C)N", "tautomer_b": "COCOC(O)=C(C)N", "delta_h_a_to_b_kj_per_mol": 88, "delta_g_a_to_b_kj_per_mol": 89, "b_at_equilibrium": "<1"}
{"tautomer_a": "NN1CC(C=O)CC1=O", "tautomer_b": "NN1CC(=CO)CC1=O", "delta_h_a_to_b_kj_per_mol": 32, "delta_g_a_to_b_kj_per_mol": 31, "b_at_equilibrium": "<1"}
{"tautomer_a": "NN1CC(C=O)CC1=O", "tautomer_b": "NN1CC(=CO)C=C1O", "delta_h_a_to_b_kj_per_mol": 115, "delta_g_a_to_b_kj_per_mol": 118, "b_at_equilibrium": "<1"}
{"tautomer_a": "NN1CC(C=O)CC1=O", "tautomer_b": "NN1CC(C=O)C=C1O", "delta_h_a_to_b_kj_per_mol": 95, "delta_g_a_to_b_kj_per_mol": 97, "b_at_equilibrium": "<1"}
{"tautomer_a": "CCCC(=O)Cl", "tautomer_b": "CCC=C(O)Cl", "delta_h_a_to_b_kj_per_mol": 81, "delta_g_a_to_b_kj_per_mol": 80, "b_at_equilibrium": "<1"}